**Calculated geometry and vibrations (isolated molecules, Å, at the energy minimum)**

NC(=O)[C@H]1CCCC[C@H]1C1CC1, C10H17NO:

29
NC(=O)[C@H]1CCCC[C@H]1C1CC1
H -2.3848 1.8317 -1.4241
H 0.8162 1.5362 1.0293
H -0.1491 -1.7002 -0.7624
H 0.7337 -2.5710 1.4300
C -1.4601 1.8006 -1.9824
C 0.2630 -1.0257 -0.0069
C -1.0782 0.4895 -2.6207
C 0.3702 -0.7462 2.5357
H 0.1506 -1.2638 3.4710
H -1.2172 2.7085 -2.5123
C -0.3400 0.9865 -1.4092
C 0.0952 -1.6880 1.3673
C -0.2267 1.2175 1.0890
C -0.5342 0.2922 -0.0859
H 1.4383 -1.5950 -2.2290
C -0.4698 0.5207 2.4232
H -1.5312 0.2636 2.5069
H -0.9394 -2.0388 1.4323
H -0.2419 1.1978 3.2474
H 0.6594 1.3687 -1.5813
H -1.5919 0.0050 -0.0165
C 1.7255 -0.7994 -0.3478
H 1.4261 -0.4796 2.5435
H -1.7537 -0.3433 -2.4826
O 2.5122 -0.2298 0.3880
H -0.8491 2.1105 1.0018
N 2.1176 -1.3003 -1.5543
H -0.5835 0.5210 -3.5798
H 3.0425 -1.0691 -1.8702

Vibrational wavenumbers, cm⁻¹: 21, 74, 98, 134, 162, 191, 260, 274, 286, 319, 353, 385, 440, 462, 501, 524, 594, 692, 764, 782, 791, 811, 835, 856, 877, 897, 925, 930, 970, 989, 1022, 1046, 1058, 1073, 1084, 1092, 1115, 1124, 1143, 1166, 1198, 1203, 1224, 1236, 1266, 1282, 1303, 1308, 1326, 1339, 1370, 1387, 1391, 1395, 1434, 1451, 1473, 1485, 1489, 1494, 1505, 1518, 1626, 1755, 2983, 3008, 3014, 3033, 3035, 3047, 3071, 3074, 3085, 3109, 3134, 3142, 3147, 3221, 3237, 3597, 3738
Zero-point energy: 683 kJ/mol
Entropy at 298.15 K (vibrations below 60 cm^-1 counted as 60): 445.6 J/(mol K)
Rotational constants (GHz): 1.192, 0.848, 0.606

NC(=O)[C@H]1CCCC[C@@H]1C1CC1, C10H17NO:

29
NC(=O)[C@H]1CCCC[C@@H]1C1CC1
H 1.7310 1.8151 1.5370
H -0.8554 2.4866 -1.8857
H -0.6010 2.3639 0.8791
H -0.2874 0.2582 -2.8794
H 2.1850 -0.0942 3.0433
H 0.7076 1.9223 2.9598
H 0.4884 -0.5423 3.0161
N -0.1110 -2.8176 -1.2187
H 1.7797 -1.9486 1.4293
H -0.5387 -1.3918 0.7714
H -2.6289 2.0816 -1.9638
H 0.6995 0.9569 -0.6894
C -1.3646 0.5413 -0.9651
C -0.3300 1.3441 1.1577
H -1.1836 0.9311 1.7073
C -1.6173 1.7208 -1.8596
H -2.2417 0.1112 -0.4930
C 1.2885 -0.0898 2.4220
O 1.5194 -1.3578 -1.7642
H 2.3661 -0.5140 0.6037
C 0.8974 1.3369 2.0591
C -1.2732 0.3836 -2.4573
H -2.0597 -0.1596 -2.9591
C 0.6253 -1.6935 -1.0091
C 0.2977 -0.9122 0.2490
C -0.1225 0.5194 -0.1114
H 0.0343 -3.3241 -2.0732
H -0.9284 -3.0076 -0.6732
C 1.5235 -0.9201 1.1673

Vibrational wavenumbers, cm⁻¹: 52, 72, 98, 138, 140, 195, 222, 256, 268, 305, 353, 387, 447, 460, 494, 519, 582, 640, 754, 781, 800, 828, 842, 863, 880, 903, 926, 938, 985, 996, 1026, 1053, 1065, 1075, 1082, 1087, 1120, 1125, 1137, 1157, 1199, 1203, 1225, 1235, 1249, 1274, 1298, 1316, 1320, 1362, 1369, 1376, 1385, 1390, 1429, 1434, 1476, 1488, 1492, 1496, 1508, 1519, 1626, 1759, 3000, 3004, 3017, 3022, 3026, 3036, 3072, 3076, 3078, 3087, 3127, 3141, 3147, 3228, 3241, 3606, 3748
Zero-point energy: 683 kJ/mol
Entropy at 298.15 K (vibrations below 60 cm^-1 counted as 60): 449.7 J/(mol K)
Rotational constants (GHz): 1.111, 0.886, 0.565

CO[C@H](C(F)F)[P@](C)c1nc(C(N)=O)cc([Si](C)(C)C)n1, C12H20F2N3O2PSi:

41
CO[C@H](C(F)F)[P@](C)c1nc(C(N)=O)cc([Si](C)(C)C)n1
H 3.6906 0.0970 1.8453
H -4.2460 -1.8554 -1.2491
C 0.2754 -0.7715 -0.5482
C -1.6963 -2.6552 -0.9174
C 2.2849 3.8208 1.3189
C -0.0785 -2.7211 1.4410
H 1.3061 4.2992 1.2627
P 0.0842 -2.5892 -0.3740
C -2.1575 -4.0933 -1.0323
C -0.0265 1.1094 -1.7873
H -0.2895 -3.7571 1.6961
C 1.1929 1.6892 3.2535
O -0.4581 2.9850 -3.1834
C 1.1543 1.1900 0.2727
C 0.6493 1.8615 -0.8384
H 0.8700 -2.4261 1.8830
Si 2.1345 1.9975 1.6770
H -4.0649 -0.5970 -0.0081
C 3.8043 1.1749 1.7273
C -0.5762 1.7854 -3.0191
H -1.5277 -4.6735 -1.7071
H -3.0988 -0.5105 -1.4973
H 4.3640 1.3573 0.8094
H 2.8043 4.0038 0.3773
H -1.1846 -0.0370 -3.6892
O -2.5273 -1.9020 -0.0720
H -1.5367 1.3123 -4.7460
N -0.2128 -0.2046 -1.6611
H 1.7475 2.0571 4.1179
H -1.6912 -2.2435 -1.9329
H 1.0220 0.6206 3.3865
N -1.1975 0.9491 -3.8755
C -3.5431 -1.1829 -0.7588
F -2.1588 -4.7038 0.1792
H 0.2228 2.1870 3.2387
H 2.8499 4.3177 2.1091
N 0.9565 -0.1402 0.4090
F -3.4364 -4.1452 -1.4965
H 4.3967 1.5487 2.5636
H 0.7712 2.9241 -0.9877
H -0.8728 -2.0787 1.8134

Vibrational wavenumbers, cm⁻¹: 15, 20, 36, 49, 53, 68, 70, 76, 104, 120, 146, 149, 154, 161, 164, 169, 172, 172, 181, 190, 196, 207, 217, 243, 248, 261, 305, 307, 329, 351, 365, 401, 418, 440, 496, 535, 549, 582, 617, 635, 644, 681, 707, 711, 714, 758, 766, 769, 786, 808, 817, 821, 863, 868, 876, 886, 894, 915, 924, 935, 1003, 1038, 1088, 1097, 1133, 1136, 1178, 1182, 1189, 1208, 1245, 1248, 1287, 1289, 1297, 1304, 1323, 1370, 1384, 1397, 1415, 1422, 1456, 1460, 1461, 1461, 1468, 1470, 1475, 1478, 1480, 1502, 1519, 1552, 1592, 1617, 1770, 3018, 3025, 3028, 3030, 3030, 3056, 3091, 3099, 3111, 3113, 3114, 3115, 3120, 3121, 3148, 3154, 3156, 3216, 3598, 3743
Zero-point energy: 833 kJ/mol
Entropy at 298.15 K (vibrations below 60 cm^-1 counted as 60): 724.7 J/(mol K)
Rotational constants (GHz): 0.356, 0.161, 0.124

CC(=O)N[C@H]1CCC=C[C@H]1c1ccc(C)cc1, C15H19NO:

36
CC(=O)N[C@H]1CCC=C[C@H]1c1ccc(C)cc1
N -0.1133 -1.9442 0.5851
C 0.5726 1.5767 -2.6972
H 0.2074 -3.6320 -1.2929
C -0.4404 0.8073 -0.1720
C -0.8573 -3.4465 -1.1687
C -0.2852 -0.9714 1.6450
C -0.5648 0.7757 -2.5935
H 1.1739 1.9738 0.6249
C -0.9740 0.3286 1.1609
C -0.8838 1.3865 2.2251
H 0.8769 1.2697 -4.8035
H -1.9506 -0.2207 -1.2933
H -1.3874 -4.3909 -1.0863
H 0.7389 -1.9087 0.0533
C 0.6892 1.6180 -0.2749
C 1.1894 1.9911 -1.5187
H 0.5047 -0.4173 4.3549
C 1.0906 2.0138 -4.0382
H -1.2289 -2.9255 -2.0502
C 0.8818 0.1901 3.5267
C 1.0596 -0.6798 2.2888
H -1.0673 0.4465 -3.4945
C -0.0658 1.3262 3.2776
H 1.6979 -0.1665 1.5638
C -1.1687 -2.6079 0.0459
C -1.0635 0.3985 -1.3530
H -0.9489 -1.4244 2.3835
H 1.8478 0.5788 3.8537
H -0.0857 2.1281 4.0058
H 0.6228 2.9493 -4.3476
H -2.0265 0.0793 1.0110
H 2.0690 2.6202 -1.5723
H 2.1666 2.1764 -4.0097
H -1.5317 2.2466 2.1045
O -2.2953 -2.5265 0.5080
H 1.5501 -1.6186 2.5482

Vibrational wavenumbers, cm⁻¹: 25, 31, 44, 55, 60, 81, 91, 117, 174, 188, 233, 257, 318, 332, 367, 371, 393, 421, 446, 469, 501, 514, 541, 606, 625, 649, 664, 688, 744, 748, 788, 822, 840, 863, 880, 911, 947, 972, 980, 993, 994, 1006, 1011, 1012, 1041, 1059, 1060, 1064, 1079, 1125, 1131, 1156, 1167, 1204, 1218, 1237, 1245, 1265, 1280, 1289, 1321, 1331, 1337, 1358, 1379, 1386, 1397, 1410, 1417, 1425, 1447, 1478, 1486, 1494, 1497, 1502, 1504, 1548, 1552, 1619, 1663, 1702, 1742, 3021, 3029, 3038, 3054, 3054, 3064, 3067, 3087, 3104, 3126, 3132, 3152, 3156, 3161, 3167, 3173, 3177, 3186, 3632
Zero-point energy: 813 kJ/mol
Entropy at 298.15 K (vibrations below 60 cm^-1 counted as 60): 550.6 J/(mol K)
Rotational constants (GHz): 0.585, 0.397, 0.275

O=C(Oc1ccncc1)c1nn[nH]n1, C7H5N5O2:

19
O=C(Oc1ccncc1)c1nn[nH]n1
H 3.3465 -2.7250 -0.8845
C 2.4867 -2.1278 -1.1574
N 2.2270 -2.0307 -2.4627
C -0.5713 1.0480 0.3343
N -2.6063 2.4372 2.7755
C -1.4136 1.3935 1.5047
N -2.4508 1.2551 3.3516
N -1.6861 0.5720 2.5462
C 0.6365 -0.7657 -0.5688
O -0.3109 1.8083 -0.5502
H 1.9644 -1.6237 0.8793
H -0.5096 -0.0662 -2.2574
O -0.1517 -0.2305 0.4393
N -1.9866 2.5848 1.6263
C 0.3310 -0.6462 -1.9138
C 1.1657 -1.3008 -2.8126
H -3.1624 3.1660 3.1916
C 1.7266 -1.5168 -0.1682
H 0.9648 -1.2315 -3.8733

Vibrational wavenumbers, cm⁻¹: 25, 42, 53, 93, 176, 216, 271, 328, 386, 392, 486, 537, 587, 631, 670, 686, 740, 742, 807, 817, 842, 863, 887, 976, 1002, 1010, 1033, 1052, 1080, 1102, 1106, 1182, 1219, 1232, 1258, 1268, 1282, 1353, 1359, 1444, 1476, 1528, 1539, 1629, 1638, 1827, 3182, 3184, 3220, 3239, 3649
Zero-point energy: 343 kJ/mol
Entropy at 298.15 K (vibrations below 60 cm^-1 counted as 60): 437.3 J/(mol K)
Rotational constants (GHz): 2.617, 0.331, 0.304

CS[C@H]1CCC=C1c1ccco1, C10H12OS:

24
CS[C@H]1CCC=C1c1ccco1
H -0.0567 0.3923 -2.2358
C -1.1686 -0.6945 0.6838
H 1.4155 2.9910 0.9727
H 1.2646 2.6379 -0.7359
C 0.9660 0.1018 -2.4680
H -3.0730 -3.3497 0.9885
C -2.6269 -2.3735 0.9259
H -1.0449 2.1188 0.6029
C -0.0639 0.2167 0.5034
C -1.2574 -2.0546 0.6692
O -2.3981 -0.1516 0.9302
H 0.9913 -0.3583 -3.4528
C 1.3444 -0.2689 0.2725
C -3.2654 -1.1875 1.0741
C 1.2125 2.1909 0.2606
H 1.6115 0.9779 -2.4724
H -4.2860 -0.9201 1.2751
H 1.6332 -1.0286 1.0006
C 2.1907 1.0131 0.4221
H 3.0140 1.0347 -0.2887
H -0.4485 -2.7348 0.4719
H 2.6170 1.0330 1.4250
S 1.5576 -1.1433 -1.3114
C -0.1289 1.5572 0.4866

Vibrational wavenumbers, cm⁻¹: 43, 53, 100, 117, 132, 180, 193, 245, 272, 330, 413, 443, 556, 604, 642, 693, 723, 747, 751, 815, 831, 836, 873, 880, 899, 928, 938, 972, 979, 990, 1021, 1041, 1047, 1081, 1108, 1170, 1186, 1219, 1243, 1264, 1268, 1288, 1325, 1331, 1354, 1363, 1431, 1473, 1483, 1494, 1507, 1528, 1601, 1692, 3028, 3042, 3055, 3067, 3079, 3118, 3129, 3144, 3204, 3260, 3272, 3291
Zero-point energy: 517 kJ/mol
Entropy at 298.15 K (vibrations below 60 cm^-1 counted as 60): 446.1 J/(mol K)
Rotational constants (GHz): 1.392, 0.608, 0.495